**Computed effects of one substituent (isolated molecules, 298.15 K, from a machine-learned potential, ±0.6 kcal/mol)**

Addition of hydrogen cyanide to the carbonyl group with C#N

substituent: molecule, product, reaction enthalpy (kcal/mol)
- 4-methylphenyl: Cc1ccc(CC(=O)c2cccs2)cc1, Cc1ccc(CC(O)(C#N)c2cccs2)cc1, -8.0
- cyanomethyl: N#CCCC(=O)c1cccs1, N#CCCC(O)(C#N)c1cccs1, -5.4
- chloro: O=C(CCl)c1cccs1, N#CC(O)(CCl)c1cccs1, -8.3
- H: CC(=O)c1cccs1 (2-acetylthiophene), CC(O)(C#N)c1cccs1, -6.0
- methylthio: CSCC(=O)c1cccs1, CSCC(O)(C#N)c1cccs1, -6.4

Bond dissociation enthalpy

substituent: molecule, product, bond dissociation enthalpy (kcal/mol)
- aminomethyl: NCCC(O)CCc1ccccc1, NCC[CH]O + [CH2]Cc1ccccc1, 84.8
- hydroxy: OCC(O)CCc1ccccc1, O[CH]CO + [CH2]Cc1ccccc1, 87.3
- H: CC(O)CCc1ccccc1, C[CH]O + [CH2]Cc1ccccc1, 87.4
- tert-butyl: CC(C)(C)CC(O)CCc1ccccc1, CC(C)(C)C[CH]O + [CH2]Cc1ccccc1, 86.4
- azido: [N-]=[N+]=NCC(O)CCc1ccccc1, [N-]=[N+]=NC[CH]O + [CH2]Cc1ccccc1, 88.7

- trifluoromethyl: CCCOC(=O)CC(F)(F)F, CCC[O] + O=[C]CC(F)(F)F, 100.3
- H: CCCOC(C)=O, CCC[O] + C[C]=O, 99.9
- azido: CCCOC(=O)CN=[N+]=[N-], CCC[O] + [N-]=[N+]=NC[C]=O, 99.9
- 4-methylphenyl: CCCOC(=O)Cc1ccc(C)cc1, CCC[O] + Cc1ccc(C[C]=O)cc1, 100.6
- dimethoxyphosphoryl: CCCOC(=O)CP(=O)(OC)OC, CCC[O] + COP(=O)(C[C]=O)OC, 102.4